Heats of reaction (calculated, gas phase, 298.15 K, ±0.02 to 0.06 eV)

{"reaction": "CS(=O)CN=CBr + Cl (hydrogen chloride) → CS(=O)CN=CCl + Br (hydrogen bromide)", "type": "exchange of bromine for chlorine", "heat_of_reaction_ev": 0.056}
{"reaction": "CCCC(C)C[N+](=O)[O-] + 3 [H][H] (hydrogen) → CCCC(C)CN + 2 O (water)", "type": "reduction of the nitro group with hydrogen", "heat_of_reaction_ev": -4.401}
{"reaction": "CC(C)c1ccc(F)o1 + ClCl (chlorine) → CC(CCl)c1ccc(F)o1 + Cl (hydrogen chloride)", "type": "chlorination of a saturated carbon", "heat_of_reaction_ev": -1.224}
{"reaction": "CN(Cc1ccco1)C(=O)CC(F)F + O (water) → CNCc1ccco1 + O=C(O)CC(F)F", "type": "hydrolysis of the C(=O)-N bond", "heat_of_reaction_ev": 0.273}
{"reaction": "COC(NC(=O)c1ccccc1)C(C)(CS(C)(=O)=O)c1nnns1 + O[N+](=O)[O-] (nitric acid) → COC(NC(=O)c1ccccc1[N+](=O)[O-])C(C)(CS(C)(=O)=O)c1nnns1 + O (water)", "type": "nitration of the aromatic ring with nitric acid", "heat_of_reaction_ev": -1.082}
{"reaction": "C=C(C)C(CCOC)N=O + Br (hydrogen bromide) → COCCC(N=O)C(C)CBr", "type": "addition of hydrogen bromide to the C=C bond", "heat_of_reaction_ev": -0.634}
{"reaction": "CN(C)c1ccnc(C2CC2)c1 + ClCl (chlorine) → CN(C)c1ccnc(C2(Cl)CC2)c1 + Cl (hydrogen chloride)", "type": "chlorination of a saturated carbon", "heat_of_reaction_ev": -1.257}
{"reaction": "N#CC=CC=CS + C=CC=C (1,3-butadiene) → N#CC=CC1CC=CCC1S", "type": "Diels-Alder reaction with 1,3-butadiene", "heat_of_reaction_ev": -1.524}
{"reaction": "CSC1(NO)CC(C(=O)CSc2cnnc3ccccc23)CS1 + OO (hydrogen peroxide) → CSC1(NO)CC(C(=O)CS(=O)c2cnnc3ccccc23)CS1 + O (water)", "type": "oxidation of the sulfur atom with hydrogen peroxide", "heat_of_reaction_ev": -1.995}
{"reaction": "O=Cc1cccc(NCO)c1 + NO (hydroxylamine) → OCNc1cccc(C=NO)c1 + O (water)", "type": "oxime formation", "heat_of_reaction_ev": -0.521}
{"reaction": "CN(C)C1CCCC([N+](=O)[O-])N1 + 3 [H][H] (hydrogen) → CN(C)C1CCCC(N)N1 + 2 O (water)", "type": "reduction of the nitro group with hydrogen", "heat_of_reaction_ev": -4.458}
{"reaction": "N#CCC(N)CCN + ClCl (chlorine) → N#CCC(N)CC(N)Cl + Cl (hydrogen chloride)", "type": "chlorination of a saturated carbon", "heat_of_reaction_ev": -1.493}